**Bond strengths (calculated, gas phase, 298.15 K, from a machine-learned potential, ±2 kJ/mol)**

CCCC(O)CF

bond	radicals formed	bond dissociation enthalpy (kJ/mol)
C-F	[CH2]C(O)CCC + [F]	478
O-H	CCCC([O])CF + [H]	452
C-H	[CH2]CCC(O)CF + [H]	426
C-H	CCCC(O)[CH]F + [H]	423
C-H	CC[CH]C(O)CF + [H]	420
C-H	C[CH]CC(O)CF + [H]	413
C-O	CCC[CH]CF + [OH]	405
C-H	CCC[C](O)CF + [H]	397
C-C	CCC[CH]O + [CH2]F	376
C-C	[CH3] + [CH2]CC(O)CF	376
C-C	[CH2]C + [CH2]C(O)CF	375
C-C	[CH2]CC + O[CH]CF	364

N#CCc1ccc(C=O)o1

bond	radicals formed	bond dissociation enthalpy (kJ/mol)
C-H	N#CCc1[c]cc(C=O)o1 + [H]	507
C-H	N#CCc1c[c]c(C=O)o1 + [H]	504
C-C	N#CCc1cc[c]o1 + [CH]=O	444
C-C	[CH2]C#N + O=Cc1cc[c]o1	429
C-C	[C]#N + [CH2]c1ccc(C=O)o1	423
C-H	N#CCc1ccc([C]=O)o1 + [H]	381
C-H	N#C[CH]c1ccc(C=O)o1 + [H]	334

O=C(O)C(=NO)c1snnc1O

bond	radicals formed	bond dissociation enthalpy (kJ/mol)
C-C	O=C(O)[C]=NO + Oc1[c]snn1	510
C-O	O=C(O)C(=NO)c1[c]nns1 + [OH]	497
O-H	[O]C(=O)C(=NO)c1snnc1O + [H]	480
C-O	O=[C]C(=NO)c1snnc1O + [OH]	470
C-C	O=[C]O + ON=[C]c1snnc1O	407
O-H	[O]c1nnsc1C(=NO)C(=O)O + [H]	378
O-H	[O]N=C(C(=O)O)c1snnc1O + [H]	354
N-O	[N]=C(C(=O)O)c1snnc1O + [OH]	282

NC12CCCCCC1(COc1cncnn1)C(F)NCN2

bond	radicals formed	bond dissociation enthalpy (kJ/mol)
C-H	NC12CCCCCC1(COc1cn[c]nn1)C(F)NCN2 + [H]	478
C-F	NC12CCCCCC1(COc1cncnn1)[CH]NCN2 + [F]	467
C-O	NC12CCCCCC1(C[O])C(F)NCN2 + [c]1cncnn1	441
C-H	NC12CCCCCC1(COc1[c]ncnn1)C(F)NCN2 + [H]	439
N-H	[NH]C12CCCCCC1(COc1cncnn1)C(F)NCN2 + [H]	437
C-H	NC12CC[CH]CCC1(COc1cncnn1)C(F)NCN2 + [H]	416
C-H	NC12CCC[CH]CC1(COc1cncnn1)C(F)NCN2 + [H]	414
C-H	NC12CCCCCC1(COc1cncnn1)[C](F)NCN2 + [H]	413
C-H	NC12[CH]CCCCC1(COc1cncnn1)C(F)NCN2 + [H]	411
N-H	NC12CCCCCC1(COc1cncnn1)C(F)[N]CN2 + [H]	410
C-H	NC12CCCCCC1([CH]Oc1cncnn1)C(F)NCN2 + [H]	400
C-H	NC12CCCC[CH]C1(COc1cncnn1)C(F)NCN2 + [H]	398
C-H	NC12C[CH]CCCC1(COc1cncnn1)C(F)NCN2 + [H]	396
N-H	NC12CCCCCC1(COc1cncnn1)C(F)NC[N]2 + [H]	392
C-H	NC12CCCCCC1(COc1cncnn1)C(F)N[CH]N2 + [H]	378
C-C	NC12CCCCC[C]1C(F)NCN2 + [CH2]Oc1cncnn1	348
C-N	[NH2] + FC1NCN[C]2CCCCCC21COc1cncnn1	337
C-O	[CH2]C12CCCCCC1(N)NCNC2F + [O]c1cncnn1	332

CC(=O)NCNC(=O)Cc1ccc(F)cc1

bond	radicals formed	bond dissociation enthalpy (kJ/mol)
C-F	CC(=O)NCNC(=O)Cc1cc[c]cc1 + [F]	529
C-H	CC(=O)NCNC(=O)Cc1c[c]c(F)cc1 + [H]	482
C-H	CC(=O)NCNC(=O)Cc1[c]cc(F)cc1 + [H]	476
N-H	CC(=O)NC[N]C(=O)Cc1ccc(F)cc1 + [H]	458
N-H	CC(=O)[N]CNC(=O)Cc1ccc(F)cc1 + [H]	458
C-N	CC(=O)NC[NH] + O=[C]Cc1ccc(F)cc1	423
C-C	[CH2]C(=O)NCNC(C)=O + Fc1cc[c]cc1	422
C-N	C[C]=O + [NH]CNC(=O)Cc1ccc(F)cc1	420
C-H	[CH2]C(=O)NCNC(=O)Cc1ccc(F)cc1 + [H]	413
C-N	[CH2]NC(C)=O + [NH]C(=O)Cc1ccc(F)cc1	399
C-N	CC([NH])=O + [CH2]NC(=O)Cc1ccc(F)cc1	393
C-H	CC(=O)N[CH]NC(=O)Cc1ccc(F)cc1 + [H]	388
C-C	[CH3] + O=[C]NCNC(=O)Cc1ccc(F)cc1	376
C-H	CC(=O)NCNC(=O)[CH]c1ccc(F)cc1 + [H]	370
C-C	CC(=O)NCN[C]=O + [CH2]c1ccc(F)cc1	325

CC(=O)C=C=CCF

bond	radicals formed	bond dissociation enthalpy (kJ/mol)
C-F	[CH2]C=C=CC(C)=O + [F]	412
C-H	[CH2]C(=O)C=C=CCF + [H]	403
C-H	CC(=O)[C]=C=CCF + [H]	386
C-H	CC(=O)C=C=[C]CF + [H]	370
C-H	CC(=O)C=C=C[CH]F + [H]	365
C-C	[CH3] + O=[C]C=C=CCF	362
C-C	[CH]=C=CC(C)=O + [CH2]F	328
C-C	C[C]=O + [CH]=C=CCF	317